**Proton affinities, computed (gas phase, 298.15 K, from a machine-learned potential, ±3 kJ/mol)**

CC(C)c1ccc2ccc(C#N)nc2c1:

{"ion_formed": "CC(C)c1ccc2ccc(C#N)[nH+]c2c1", "atom": "N", "proton_affinity_kj_per_mol": 915}
{"ion_formed": "CC(C)c1ccc2ccc(C#[NH+])nc2c1", "atom": "N", "proton_affinity_kj_per_mol": 823}

CC(C)c1ccc2ccc(C(=O)O)cc2n1:

{"ion_formed": "CC(C)c1ccc2ccc(C(=O)O)cc2[nH+]1", "atom": "N", "proton_affinity_kj_per_mol": 960}
{"ion_formed": "CC(C)c1ccc2ccc(C(O)=[OH+])cc2n1", "atom": "O", "proton_affinity_kj_per_mol": 842}

CC(C)c1ccc2ccc(C(C)C)nc2c1:

{"ion_formed": "CC(C)c1ccc2ccc(C(C)C)[nH+]c2c1", "atom": "N", "proton_affinity_kj_per_mol": 987}

CC(C)c1ccc2ccc(C(F)(F)F)cc2n1:

{"ion_formed": "CC(C)c1ccc2ccc(C(F)(F)F)cc2[nH+]1", "atom": "N", "proton_affinity_kj_per_mol": 948}